## Proton affinities of CC(=O)NC1C=CC=CC1=O, computed (isolated molecules, 298.15 K, machine-learned potential, ±2 kJ/mol)

ion formed: atom, proton affinity (kJ/mol)
CC(=[OH+])NC1C=CC=CC1=O: O, 913
CC(=O)NC1C=CC=CC1=[OH+]: O, 879